## Computed geometry (gas phase, Å, at the energy minimum)

40
C19H18N2S
C -2.5095 -2.8861 0.8380
C 0.4496 1.0086 1.1995
N 2.6440 -0.6510 0.6587
H -3.4487 0.7147 -1.7810
C 2.6421 3.0635 -1.1920
C -3.1276 -1.0146 -0.5490
H 0.7920 3.3812 -0.1364
C -2.9736 0.4441 -0.8398
S -1.2227 0.9111 -1.0329
C 1.5795 1.4575 0.3035
H 0.8945 0.3850 1.9778
C -3.3188 -3.7220 0.0739
H 5.5616 0.2060 -1.6863
H -0.9525 1.8022 2.6395
C 3.7083 0.9419 -0.8391
C -4.0287 -3.2055 -1.0035
H -1.0268 -1.1129 2.1124
H 0.1436 -0.7405 0.0076
H -1.9471 -3.2881 1.6710
C -2.4135 -1.5322 0.5369
C 2.6640 0.5617 0.0363
C -0.2893 2.1669 1.8573
H -0.8924 2.7169 1.1352
H -4.6547 -3.8525 -1.6016
H 5.3708 -1.9744 -0.4716
H -3.3886 -4.7732 0.3152
H -4.4717 -1.4496 -2.1612
N 3.6010 -1.5125 0.4620
H 2.6068 4.0388 -1.6567
H -3.4183 1.0506 -0.0495
H 0.4168 2.8569 2.3178
C 4.6257 -1.1991 -0.3707
C -3.9278 -1.8533 -1.3169
C -0.4778 0.0588 0.4109
C 3.6805 2.2159 -1.4575
H -2.1544 0.1935 1.7613
C -1.5397 -0.5865 1.3051
C 1.5975 2.6835 -0.3128
H 4.4808 2.4984 -2.1279
C 4.7253 -0.0041 -1.0334
SMILES: C[C@H](c1cccc2ccnnc12)[C@H]1Cc2ccccc2CS1